## Tautomeric equilibria (calculated, gas phase, 298.15 K, from a machine-learned potential, ±1.5 kJ/mol)

tautomer A,tautomer B,ΔH (A to B) (kJ/mol),ΔG (A to B) (kJ/mol)
O=CCC#CCF,OC=CC#CCF,5.4,7.9
NC(O)C(=O)OCCO,NC(O)=C(O)OCCO,106.5,108.6
NC(O)C(=O)OCCO,N=C(O)C(O)OCCO,47.8,48.4
NC(O)C(=O)OCCO,NC(=O)C(O)OCCO,-9.4,-8.9
Sc1cc(Cl)n[nH]1,Sc1cc(Cl)[nH]n1,5.3,4.8
Sc1cc(Cl)n[nH]1,S=c1cc(Cl)[nH][nH]1,54.0,56.5
Sc1cc(Cl)n[nH]1,SC1=NN=C(Cl)C1,68.4,68.6
Sc1cc(Cl)n[nH]1,S=C1CC(Cl)=NN1,32.3,33.3
NCc1cnc(O)cn1,NCc1c[nH]c(=O)cn1,4.5,4.8
Nc1c[nH]c(C=O)n1,N=C1C=NC(C=O)N1,85.4,85.6
Nc1c[nH]c(C=O)n1,NC1=NC(=CO)N=C1,39.4,40.9
Nc1c[nH]c(C=O)n1,NC1=NC(C=O)N=C1,67.1,65.7
Nc1c[nH]c(C=O)n1,N=C1C=NC(=CO)N1,80.8,81.4
C#Cc1c[nH]c(N)n1,C#Cc1cnc(N)[nH]1,-4.2,-4.4
C#Cc1c[nH]c(N)n1,C#Cc1c[nH]c(=N)[nH]1,40.4,37.7
Cc1nn[nH]c1CN,Cc1[nH]nnc1CN,2.9,3.1
Cc1nn[nH]c1CN,Cc1n[nH]nc1CN,-12.4,-12.8
C1Cc2nn[nH]c2C1,C1Cc2n[nH]nc2C1,-20.2,-19.8
COC(C)(C)C[N+](=O)[O-],COC(C)(C)C=[N+]([O-])O,51.5,50.9
COCC(O)=CC(C)=O,COCC(=O)C=C(C)O,-1.3,0.0
COCC(O)=CC(C)=O,C=C(O)CC(O)=COC,89.3,90.6
COCC(O)=CC(C)=O,COC=C(O)CC(C)=O,44.2,42.1
COCC(O)=CC(C)=O,COCC(=O)CC(C)=O,11.3,9.9
NC(=O)COCC1CC1,N=C(O)COCC1CC1,51.4,53.2
NC(=O)COCC1CC1,NC(O)=COCC1CC1,100.6,102.3